**Calculated isomers (gas phase, 298.15 K, ±0.3 kcal/mol)**

C7H13NO3S

isomer: relative enthalpy (kcal/mol)
C=C[C@H](N)OC/C=C\S(C)(=O)=O: 3.0
C=C[C@H](N)OC/C=C/S(C)(=O)=O: 0.0

C18H27NOS

ONc1ccc(CC[C@H]2CC[C@H]3CSCCC[C@H]3C2)cc1: 3.4
ONc1ccc(CC[C@H]2CC[C@@H]3CSCCC[C@@H]3C2)cc1: 2.8
ONc1ccc(CC[C@H]2CC[C@H]3CSCCC[C@@H]3C2)cc1: 4.8
ONc1ccc(CC[C@H]2CC[C@@H]3CSCCC[C@H]3C2)cc1: 0.0

C6H10N2O4

O=C(O)[C@H]1CCC[C@@H]([N+](=O)[O-])N1: 4.4
O=C(O)[C@H]1CCC[C@H]([N+](=O)[O-])N1: 0.0

C5H4FNO2

N#CCC(=O)C(=O)CF: 27.3
N#C[C@H](O)/C=C/C(=O)F: 21.5
O=C(O)n1ccc(F)c1: 0.0